Electron affinities of radicals, computed (gas phase, 298.15 K, ±1.9 kJ/mol):

{"radical": "CC1CCCC1[N]O", "anion": "CC1CCCC1[N-]O", "electron_affinity_kj_per_mol": 35.8}
{"radical": "CC1CCCC1N[O]", "anion": "CC1CCCC1N[O-]", "electron_affinity_kj_per_mol": 51.9}